Computed electron affinities of radicals (isolated molecules, 298.15 K, machine-learned potential, ±0.02 eV):

radical: anion | electron affinity (eV)
- COC(=O)[C](O)CC(=O)CCC(C)=O: COC(=O)[C-](O)CC(=O)CCC(C)=O | 1.477
- COC(=O)[C](O)CC(=O)CS: COC(=O)[C-](O)CC(=O)CS | 1.694
- COCC(=O)CC([NH])O: COCC(=O)CC([NH-])O | 1.774
- CN(C)[CH]C(=O)CC(O)O: CN(C)[CH-]C(=O)CC(O)O | 1.779
- CO[CH]C(=O)CC(N)O: CO[CH-]C(=O)CC(N)O | 1.978
- COC(=O)C(O)CC(=O)[CH]S: COC(=O)C(O)CC(=O)[CH-]S | 2.043
- C[CH]C(=O)CC(O)C(C)C: C[CH-]C(=O)CC(O)C(C)C | 2.183
- CCC(O)[CH]C(C)=O: CCC(O)[CH-]C(C)=O | 2.202
- [CH2]C(=O)CCC(=O)CC(O)C(=O)OC: [CH2-]C(=O)CCC(=O)CC(O)C(=O)OC | 2.262
- CC[CH]C(=O)CC(O)C(C)(C)C: CC[CH-]C(=O)CC(O)C(C)(C)C | 2.268
- CCC(=O)[CH]C(O)C(C)C: CCC(=O)[CH-]C(O)C(C)C | 2.277
- CCCC(=O)[CH]C(O)C(C)(C)C: CCCC(=O)[CH-]C(O)C(C)(C)C | 2.339
- [CH2]C(=O)CC(O)CC: [CH2-]C(=O)CC(O)CC | 2.343
- CCC(O)[CH]C(=O)Cc1ccc(C)cc1: CCC(O)[CH-]C(=O)Cc1ccc(C)cc1 | 2.366
- COC(=O)C(O)CC(=O)C[CH]C(C)=O: COC(=O)C(O)CC(=O)C[CH-]C(C)=O | 2.376
- CCC([O])CC(C)=O: CCC([O-])CC(C)=O | 2.386
- COCC(=O)[CH]C(N)O: COCC(=O)[CH-]C(N)O | 2.435
- CCC(O)CC(=O)[CH]c1ccc(C)cc1: CCC(O)CC(=O)[CH-]c1ccc(C)cc1 | 2.460
- CCCC(=O)CC([O])C(C)(C)C: CCCC(=O)CC([O-])C(C)(C)C | 2.504
- CN(C)CC(=O)[CH]C(O)O: CN(C)CC(=O)[CH-]C(O)O | 2.517
- CCC(=O)CC([O])C(C)C: CCC(=O)CC([O-])C(C)C | 2.546
- COC(=O)C(O)[CH]C(=O)CCC(C)=O: COC(=O)C(O)[CH-]C(=O)CCC(C)=O | 2.607
- COC(=O)CC(=O)[CH]C(O)c1ccccc1: COC(=O)CC(=O)[CH-]C(O)c1ccccc1 | 2.642
- CCC([O])CC(=O)Cc1ccc(C)cc1: CCC([O-])CC(=O)Cc1ccc(C)cc1 | 2.657
- COC(=O)C(O)CC(=O)C[S]: COC(=O)C(O)CC(=O)C[S-] | 2.662
- COCC(=O)CC(N)[O]: COCC(=O)CC(N)[O-] | 2.663
- CC[CH]C(=O)CC(O)c1ccc([N+](=O)[O-])cc1: CC[CH-]C(=O)CC(O)c1ccc([N+](=O)[O-])cc1 | 2.670
- COC(=O)C(O)[CH]C(=O)CS: COC(=O)C(O)[CH-]C(=O)CS | 2.684
- COC(=O)C(O)CC(=O)[CH]CC(C)=O: COC(=O)C(O)CC(=O)[CH-]CC(C)=O | 2.726
- [CH2]S(=O)(=O)CC(=O)CC(C)O: [CH2-]S(=O)(=O)CC(=O)CC(C)O | 2.775
- CCCC(=O)[CH]C(O)c1ccc([N+](=O)[O-])cc1: CCCC(=O)[CH-]C(O)c1ccc([N+](=O)[O-])cc1 | 2.811
- CC(O)[CH]C(=O)C[N+](=O)[O-]: CC(O)[CH-]C(=O)C[N+](=O)[O-] | 2.859
- CN(C)CC(=O)CC([O])O: CN(C)CC(=O)CC([O-])O | 2.865
- CC(O)[CH]C(=O)CS(C)(=O)=O: CC(O)[CH-]C(=O)CS(C)(=O)=O | 2.875
- COC(=O)C([O])CC(=O)CCC(C)=O: COC(=O)C([O-])CC(=O)CCC(C)=O | 2.876
- CC([O])CC(=O)CS(C)(=O)=O: CC([O-])CC(=O)CS(C)(=O)=O | 2.903
- COC(=O)C([O])CC(=O)CS: COC(=O)C([O-])CC(=O)CS | 3.010
- COC(=O)CC(=O)CC([O])c1ccccc1: COC(=O)CC(=O)CC([O-])c1ccccc1 | 3.029
- CC([O])CC(=O)C[N+](=O)[O-]: CC([O-])CC(=O)C[N+](=O)[O-] | 3.090
- CCCC(=O)CC([O])c1ccc([N+](=O)[O-])cc1: CCCC(=O)CC([O-])c1ccc([N+](=O)[O-])cc1 | 3.177
- COC(=O)[CH]C(=O)CC(O)c1ccccc1: COC(=O)[CH-]C(=O)CC(O)c1ccccc1 | 3.214
- CC(O)CC(=O)[CH]S(C)(=O)=O: CC(O)CC(=O)[CH-]S(C)(=O)=O | 3.509